**Calculated proton affinities (isolated molecules, 298.15 K, ±0.6 kcal/mol)**

**CC(P(C)CN(C)C)C(Cl)(CCl)N1CCCCC1**

ion formed: atom | proton affinity (kcal/mol)
- CC(P(C)C[NH+](C)C)C(Cl)(CCl)N1CCCCC1: N | 241.3
- CC([PH+](C)CN(C)C)C(Cl)(CCl)N1CCCCC1: P | 238.0
- CC(P(C)CN(C)C)C(Cl)(CCl)[NH+]1CCCCC1: N | 233.4

**Nc1ccc(C(NOC(F)(F)F)C(=O)O)cc1**

- [NH3+]c1ccc(C(NOC(F)(F)F)C(=O)O)cc1: N | 206.9
- Nc1ccc(C([NH2+]OC(F)(F)F)C(=O)O)cc1: N | 206.6
- Nc1ccc(C(NOC(F)(F)F)C(O)=[OH+])cc1: O | 199.3
- Nc1ccc(C(NOC(F)(F)F)C(=O)[OH2+])cc1: O | 181.6

**O=C(O)C1CCN(C(=O)O)C(=O)C1**

- O=C(O)C1CCN(C(=O)O)C(=[OH+])C1: O | 207.7
- O=C(O)C1CCN(C(O)=[OH+])C(=O)C1: O | 205.5
- O=C(O)N1CCC(C(O)=[OH+])CC1=O: O | 189.6